A distorted molecule, computed positions (pm) and forces (nN, ±0.014). Atoms in the order of the SMILES, hydrogens last

## COC/C(CCc1ccccc1)=N/O

Energy above the relaxed shape: 62 zJ

{"atoms": ["C", "O", "C", "C", "C", "C", "C", "C", "C", "C", "C", "C", "N", "O", "H", "H", "H", "H", "H", "H", "H", "H", "H", "H", "H", "H", "H", "H", "H"],
 "positions": [[-33.6, 199.8, -314.3], [-75.2, 182.3, -180.5], [-76.7, 46.0, -142.8], [62.2, -9.9, -129.0], [157.9, 54.5, -33.1], [170.5, -24.9, 98.2], [36.8, -46.0, 163.6], [-32.7, -165.6, 146.1], [-155.2, -172.7, 200.3], [-220.3, -78.8, 270.0], [-151.4, 40.6, 289.1], [-23.9, 56.5, 236.2], [88.2, -111.9, -201.7], [219.1, -158.9, -179.3], [-100.1, 146.9, -383.1], [68.4, 163.9, -330.3], [-37.7, 306.3, -335.1], [-126.9, 42.2, -46.1], [-132.6, -14.4, -214.9], [256.0, 62.2, -79.9], [121.7, 155.2, -12.1], [216.9, -121.1, 76.7], [236.9, 29.8, 165.2], [13.3, -245.8, 89.8], [-213.2, -275.3, 183.9], [-319.8, -91.2, 310.6], [-197.1, 121.2, 344.8], [29.1, 150.0, 250.6], [224.7, -232.0, -241.2]],
 "forces": [[0.015, 0.036, 0.02], [0.005, -0.028, -0.013], [-0.038, 0.005, -0.042], [0.03, -0.024, -0.028], [0.008, -0.001, 0.008], [0.057, 0.072, 0.019], [0.624, 0.166, -0.221], [3.381, 1.762, -0.847], [-5.222, -9.489, -1.562], [-0.53, 3.587, 1.748], [-0.165, 0.619, 0.34], [0.035, 0.083, 0.013], [-0.023, 0.036, 0.027], [0.014, -0.034, -0.017], [-0.01, -0.032, -0.014], [-0.001, -0.004, 0.011], [0.0, 0.008, 0.002], [-0.004, 0.004, 0.014], [0.016, 0.013, 0.018], [-0.003, -0.008, -0.001], [-0.011, -0.001, -0.005], [-0.018, 0.005, 0.013], [0.01, 0.004, -0.017], [-0.321, -0.062, 0.123], [1.957, 3.468, 0.553], [0.17, -0.27, -0.179], [0.049, 0.094, 0.022], [-0.028, -0.038, -0.002], [0.005, 0.031, 0.018]]}

Bond to hydrogen, length, relaxed length, force on H away from its neighbour:
C1–H15 109.3 109.3 0.030
C1–H16 109.3 109.3 -0.001
C1–H17 108.6 108.6 0.007
C3–H18 109.0 109.0 0.014
C3–H19 109.4 109.4 -0.027
C5–H20 109.0 109.0 -0.003
C5–H21 109.1 109.1 0.002
C6–H22 108.9 108.9 -0.015
C6–H23 109.0 109.0 -0.002
C8–H24 108.2 108.2 -0.154
C9–H25 119.0 108.2 -4.020
C10–H26 108.2 108.2 -0.193
C11–H27 108.1 108.1 0.061
C12–H28 108.4 108.4 -0.047
O14–H29 96.0 96.0 -0.035